**Calculated bond lengths and angles (isolated molecules, atoms numbered as in the SMILES, hydrogens last)**

CN1S[C@H](N(C)c2nnc[nH]2)[C@@H](B(O)O)[C@H]1B(O)O

| bond | length (Å) |
| --- | --- |
| C1-N2 | 1.468 |
| N2-S3 | 1.710 |
| S3-C4 | 1.837 |
| C4-N5 | 1.461 |
| N5-C6 | 1.456 |
| N5-C7 | 1.371 |
| C7:N8 | 1.314 |
| N8:N9 | 1.388 |
| N9:C10 | 1.296 |
| C10:N11 | 1.371 |
| C4-C12 | 1.558 |
| C12-B13 | 1.593 |
| B13-O14 | 1.345 |
| B13-O15 | 1.376 |
| C12-C16 | 1.555 |
| C16-B17 | 1.606 |
| B17-O18 | 1.348 |
| B17-O19 | 1.363 |
| C16-N2 | 1.474 |
| N11:C7 | 1.362 |

| angle | value (degrees) |
| --- | --- |
| C1-N2-S3 | 112.0 |
| C1-N2-C16 | 112.5 |
| S3-N2-C16 | 105.5 |
| N2-S3-C4 | 95.3 |
| S3-C4-N5 | 109.1 |
| S3-C4-C12 | 106.0 |
| N5-C4-C12 | 116.6 |
| C4-N5-C6 | 118.0 |
| C4-N5-C7 | 113.8 |
| C6-N5-C7 | 116.4 |
| N5-C7-N8 | 126.5 |
| N5-C7-N11 | 123.8 |
| N8-C7-N11 | 109.6 |
| C7-N8-N9 | 107.8 |

CN1S[C@H](N(C)c2nnc[nH]2)[C@@H](B(O)O)[C@@H]1B(O)O

| bond | length (Å) |
| --- | --- |
| C1-N2 | 1.463 |
| N2-S3 | 1.763 |
| S3-C4 | 1.844 |
| C4-N5 | 1.445 |
| N5-C6 | 1.456 |
| N5-C7 | 1.378 |
| C7:N8 | 1.308 |
| N8:N9 | 1.392 |
| N9:C10 | 1.299 |
| C10:N11 | 1.369 |
| C4-C12 | 1.528 |
| C12-B13 | 1.579 |
| B13-O14 | 1.358 |
| B13-O15 | 1.375 |
| C12-C16 | 1.532 |
| C16-B17 | 1.587 |
| B17-O18 | 1.358 |
| B17-O19 | 1.358 |
| C16-N2 | 1.476 |
| N11:C7 | 1.365 |

| angle | value (degrees) |
| --- | --- |
| C1-N2-S3 | 108.6 |
| C1-N2-C16 | 111.3 |
| S3-N2-C16 | 107.5 |
| N2-S3-C4 | 93.7 |
| S3-C4-N5 | 115.6 |
| S3-C4-C12 | 104.8 |
| N5-C4-C12 | 112.6 |
| C4-N5-C6 | 118.5 |
| C4-N5-C7 | 117.3 |
| C6-N5-C7 | 115.0 |
| N5-C7-N8 | 126.4 |
| N5-C7-N11 | 122.6 |
| N8-C7-N11 | 110.9 |
| C7-N8-N9 | 106.8 |

CO[C@H]1C=C1c1ccc(C)cc1

| bond | length (Å) |
| --- | --- |
| C1-O2 | 1.411 |
| O2-C3 | 1.405 |
| C3-C4 | 1.489 |
| C4=C5 | 1.308 |
| C5-C6 | 1.444 |
| C6:C7 | 1.395 |
| C7:C8 | 1.389 |
| C8:C9 | 1.394 |
| C9-C10 | 1.502 |
| C9:C11 | 1.397 |
| C11:C12 | 1.386 |
| C5-C3 | 1.472 |
| C12:C6 | 1.398 |

| angle | value (degrees) |
| --- | --- |
| C1-O2-C3 | 111.2 |
| O2-C3-C4 | 120.4 |
| O2-C3-C5 | 117.8 |
| C4-C3-C5 | 52.4 |
| C3-C4-C5 | 63.1 |
| C4-C5-C6 | 151.8 |
| C4-C5-C3 | 64.4 |
| C6-C5-C3 | 143.7 |
| C5-C6-C7 | 119.7 |
| C5-C6-C12 | 121.2 |
| C7-C6-C12 | 119.1 |
| C6-C7-C8 | 120.3 |
| C7-C8-C9 | 121.0 |
| C8-C9-C10 | 120.9 |

C/N=C(/CB(O)O)C(F)(F)F

| bond | length (Å) |
| --- | --- |
| C1-N2 | 1.455 |
| N2=C3 | 1.270 |
| C3-C4 | 1.500 |
| C4-B5 | 1.588 |
| B5-O6 | 1.363 |
| B5-O7 | 1.351 |
| C3-C8 | 1.534 |
| C8-F9 | 1.331 |
| C8-F10 | 1.337 |
| C8-F11 | 1.339 |

| angle | value (degrees) |
| --- | --- |
| C1-N2-C3 | 123.6 |
| N2-C3-C4 | 122.0 |
| N2-C3-C8 | 122.1 |
| C4-C3-C8 | 115.9 |
| C3-C4-B5 | 117.4 |
| C4-B5-O6 | 115.8 |
| C4-B5-O7 | 123.9 |
| O6-B5-O7 | 120.3 |
| C3-C8-F9 | 111.9 |
| C3-C8-F10 | 111.5 |
| C3-C8-F11 | 111.2 |
| F9-C8-F10 | 107.2 |
| F9-C8-F11 | 107.2 |
| F10-C8-F11 | 107.7 |

C/N=C(\CB(O)O)C(F)(F)F

| bond | length (Å) |
| --- | --- |
| C1-N2 | 1.455 |
| N2=C3 | 1.266 |
| C3-C4 | 1.503 |
| C4-B5 | 1.590 |
| B5-O6 | 1.359 |
| B5-O7 | 1.359 |
| C3-C8 | 1.516 |
| C8-F9 | 1.359 |
| C8-F10 | 1.315 |
| C8-F11 | 1.338 |

| angle | value (degrees) |
| --- | --- |
| C1-N2-C3 | 117.6 |
| N2-C3-C4 | 128.3 |
| N2-C3-C8 | 116.2 |
| C4-C3-C8 | 115.5 |
| C3-C4-B5 | 113.9 |
| C4-B5-O6 | 117.5 |
| C4-B5-O7 | 124.0 |
| O6-B5-O7 | 118.5 |
| C3-C8-F9 | 109.6 |
| C3-C8-F10 | 114.3 |
| C3-C8-F11 | 110.8 |
| F9-C8-F10 | 107.4 |
| F9-C8-F11 | 106.1 |
| F10-C8-F11 | 108.3 |

FC(F)(F)O/N=C\c1ccnc(CCn2cncn2)c1

| bond | length (Å) |
| --- | --- |
| F1-C2 | 1.322 |
| C2-F3 | 1.322 |
| C2-F4 | 1.324 |
| C2-O5 | 1.366 |
| O5-N6 | 1.411 |
| N6=C7 | 1.278 |
| C7-C8 | 1.469 |
| C8:C9 | 1.397 |
| C9:C10 | 1.386 |
| C10:N11 | 1.334 |
| N11:C12 | 1.338 |
| C12-C13 | 1.501 |
| C13-C14 | 1.528 |
| C14-N15 | 1.448 |
| N15:C16 | 1.342 |
| C16:N17 | 1.320 |
| N17:C18 | 1.358 |
| C18:N19 | 1.323 |
| C12:C20 | 1.394 |
| C20:C8 | 1.395 |
| N19:N15 | 1.352 |

| angle | value (degrees) |
| --- | --- |
| F1-C2-F3 | 109.0 |
| F1-C2-F4 | 108.9 |
| F1-C2-O5 | 106.0 |
| F3-C2-F4 | 108.2 |
| F3-C2-O5 | 112.4 |
| F4-C2-O5 | 112.3 |
| C2-O5-N6 | 108.4 |
| O5-N6-C7 | 112.0 |
| N6-C7-C8 | 132.8 |
| C7-C8-C9 | 116.3 |
| C7-C8-C20 | 126.1 |
| C9-C8-C20 | 117.6 |
| C8-C9-C10 | 119.2 |
| C9-C10-N11 | 123.4 |